Electron affinities of radicals, computed (gas phase, 298.15 K, machine-learned potential, ±0.5 kcal/mol)

| radical | anion | electron affinity (kcal/mol) |
| --- | --- | --- |
| [O]N=Cc1nnn[nH]1 | [O-]N=Cc1nnn[nH]1 | 69.7 |
| ON=CC1=NN=N[N]1 | ON=Cc1nnn[n-]1 | 103.5 |
| [O]N=Cc1nnon1 | [O-]N=Cc1nnon1 | 59.3 |
| [O]c1snnc1C=NO | [O-]c1snnc1C=NO | 77.0 |
| [O]N=Cc1nnsn1 | [O-]N=Cc1nnsn1 | 55.2 |